Computed positions (Å) and forces (kcal/mol/Å, ±0.2), distorted molecules. Atoms in the order of the SMILES, hydrogens last

**O=C(O)CC(=O)/C=C/Br**

Energy above the relaxed shape: 68.8 kcal/mol

atom x y z Fx Fy Fz
O1 -0.626 -0.107 -2.105 0.8 -138.8 -147.3
C2 -0.532 0.722 -1.364 -54.0 135.4 191.3
O3 -1.617 1.559 -1.017 1.4 -8.1 -32.1
C4 0.498 0.953 -0.291 108.8 52.0 -87.5
C5 0.402 0.634 1.165 -9.7 -163.3 -167.0
O6 0.073 1.459 1.867 -29.2 100.9 137.2
C7 0.323 -0.929 1.324 -2.1 66.2 26.8
C8 0.341 -1.837 0.320 -35.7 -1.4 284.9
Br9 0.247 -3.572 0.853 -6.8 -38.6 -0.5
H10 -2.356 1.355 -1.639 18.7 3.6 14.5
H11 0.772 2.032 -0.340 -16.5 -8.0 3.3
H12 1.450 0.578 -0.829 -26.0 -5.7 30.1
H13 0.067 -0.955 2.391 4.0 -40.0 -8.5
H14 0.511 -1.684 -0.549 46.4 45.7 -245.4

**O=C[C@@H](/C=C\CF)CCO**

Energy above the relaxed shape: 57.9 kcal/mol

atom x y z Fx Fy Fz
O1 3.601 -0.217 -0.445 -168.6 -20.3 128.5
C2 2.358 -0.367 0.501 130.9 16.9 -105.9
C3 0.923 -0.166 0.065 21.2 0.4 -8.8
C4 0.333 0.943 0.892 2.8 3.6 2.3
C5 -0.791 0.900 1.612 -0.9 -1.3 0.7
C6 -1.713 -0.265 1.734 -0.4 -0.1 0.9
F7 -1.734 -0.696 3.060 0.2 0.4 -1.0
C8 0.819 0.109 -1.432 -2.1 0.0 -2.8
C9 -0.622 0.131 -1.909 0.1 -0.2 -0.1
O10 -1.313 -1.076 -1.601 0.3 -0.2 0.5
H11 2.487 -0.627 1.566 14.5 3.1 -14.7
H12 0.406 -1.101 0.295 1.3 -1.1 0.3
H13 0.889 1.877 0.875 -0.2 -1.1 -0.5
H14 -1.086 1.786 2.163 0.3 -0.2 -0.7
H15 -2.732 0.025 1.478 0.2 -0.1 -0.2
H16 -1.424 -1.104 1.108 0.0 -0.2 0.0
H17 1.293 1.064 -1.669 0.4 -0.3 0.7
H18 1.381 -0.655 -1.973 0.4 0.2 0.6
H19 -1.177 0.918 -1.403 -0.4 0.3 0.0
H20 -0.659 0.333 -2.981 0.1 0.2 0.3
H21 -0.956 -1.774 -2.153 -0.1 0.0 -0.1